A distorted molecule, calculated positions (Å) and forces (kcal/mol/Å, ±0.2). Atoms in the order of the SMILES, hydrogens last

**N#CC(O)(O)CC1CCC1**

Energy above the relaxed shape: 212.7 kcal/mol

atom x y z Fx Fy Fz
N1 3.858 1.528 1.590 -200.3 -118.3 -107.5
C2 2.835 0.869 1.038 306.7 199.1 195.8
C3 2.044 -0.071 0.523 -174.8 122.6 -101.6
O4 2.437 -0.259 -0.732 54.0 -89.4 -66.6
O5 1.586 -0.975 1.257 60.3 -119.8 134.7
C6 0.733 0.772 0.165 -48.5 56.7 18.2
C7 -0.525 0.017 -0.577 15.4 111.5 239.8
C8 -1.422 -0.942 0.506 86.6 -163.2 -290.8
C9 -2.381 -0.477 -0.439 -182.4 39.9 62.5
C10 -1.791 0.929 -0.712 107.5 -275.4 -290.4
H11 2.954 -1.063 -0.587 17.5 -3.5 -30.3
H12 0.869 -1.428 0.935 -61.4 -27.6 -32.3
H13 0.373 1.306 1.254 16.6 -26.5 -75.5
H14 1.023 1.479 -0.655 -3.5 5.1 28.8
H15 -0.140 -0.490 -1.281 43.3 -78.3 -134.3
H16 -1.334 -0.501 1.260 20.4 142.5 270.3
H17 -1.073 -2.029 0.491 -20.4 31.6 6.3
H18 -2.779 -1.205 -1.050 13.2 -26.9 -67.4
H19 -3.462 -0.429 0.057 31.1 14.1 -5.8
H20 -2.069 1.513 -0.127 -78.7 210.5 227.7
H21 -1.894 1.315 -1.753 -2.6 -4.8 18.5